Vibrations of C#CCSCN, C4H7NS, computed (isolated molecules, harmonic):

Frequencies (harmonic, cm-1): 47, 116, 168, 238, 319, 346, 372, 472, 648, 652, 660, 740, 814, 890, 901, 962, 1124, 1158, 1219, 1264, 1316, 1398, 1459, 1471, 1678, 2170, 3056, 3065, 3110, 3126, 3461, 3515, 3598
Zero-point energy: 65.1 kcal/mol
Entropy at 298.15 K (vibrations below 60 cm^-1 counted as 60): 358.7 J/(mol K)
Rotational constants (GHz): 3.737, 2.339, 1.574